Computed bond strengths (gas phase, 298.15 K, ±0.02 eV):

NC(Cc1ccccc1)C(=O)NCC1CC1

| bond | radicals formed | bond dissociation enthalpy (eV) |
| --- | --- | --- |
| C-C | N[CH]C(=O)NCC1CC1 + [CH2]c1ccccc1 (benzyl radical) | 2.786 |
| C-C | N[CH]Cc1ccccc1 + O=[C]NCC1CC1 | 3.656 |
| C-N | [NH2] (amino radical) + O=C([CH]Cc1ccccc1)NCC1CC1 | 3.709 |
| C-H | N[C](Cc1ccccc1)C(=O)NCC1CC1 + [H] (hydrogen atom) | 3.788 |
| C-H | NC([CH]c1ccccc1)C(=O)NCC1CC1 + [H] (hydrogen atom) | 3.985 |
| C-C | [CH2]NC(=O)C(N)Cc1ccccc1 + [CH]1CC1 | 4.012 |
| C-H | NC(Cc1ccccc1)C(=O)N[CH]C1CC1 + [H] (hydrogen atom) | 4.021 |
| C-N | [NH]C(=O)C(N)Cc1ccccc1 + [CH2]C1CC1 | 4.229 |
| C-N | NC([C]=O)Cc1ccccc1 + [NH]CC1CC1 | 4.323 |
| N-H | [NH]C(Cc1ccccc1)C(=O)NCC1CC1 + [H] (hydrogen atom) | 4.388 |
| C-C | [CH2]C(N)C(=O)NCC1CC1 + [c]1ccccc1 (phenyl radical) | 4.582 |
| C-H | NC(Cc1ccccc1)C(=O)NC[C]1CC1 + [H] (hydrogen atom) | 4.632 |
| C-H | NC(Cc1ccccc1)C(=O)NCC1[CH]C1 + [H] (hydrogen atom) | 4.734 |
| N-H | NC(Cc1ccccc1)C(=O)[N]CC1CC1 + [H] (hydrogen atom) | 4.825 |
| C-H | NC(Cc1c[c]ccc1)C(=O)NCC1CC1 + [H] (hydrogen atom) | 4.871 |
| C-H | NC(Cc1cc[c]cc1)C(=O)NCC1CC1 + [H] (hydrogen atom) | 4.889 |
| C-H | NC(Cc1[c]cccc1)C(=O)NCC1CC1 + [H] (hydrogen atom) | 4.924 |

CN(C)CCC(C=O)CC(C)(C)C

| bond | radicals formed | bond dissociation enthalpy (eV) |
| --- | --- | --- |
| C-C | [CH2]CN(C)C + CC(C)(C)C[CH]C=O | 3.409 |
| C-N | [CH3] (methyl radical) + C[N]CCC(C=O)CC(C)(C)C | 3.428 |
| C-C | CN(C)CC[CH]C=O + [CH2]C(C)(C)C | 3.446 |
| C-N | C[N]C + [CH2]CC(C=O)CC(C)(C)C | 3.506 |
| C-C | [CH2]N(C)C + [CH2]C(C=O)CC(C)(C)C | 3.570 |
| C-C | CN(C)CC[CH]CC(C)(C)C + [CH]=O (formyl radical) | 3.577 |
| C-C | [CH2]C(C=O)CCN(C)C + C[C](C)C (tert-butyl radical) | 3.705 |
| C-H | CN(C)CC[C](C=O)CC(C)(C)C + [H] (hydrogen atom) | 3.737 |
| C-C | C[C](C)CC(C=O)CCN(C)C + [CH3] (methyl radical) | 3.750 |
| C-H | CN(C)CCC([C]=O)CC(C)(C)C + [H] (hydrogen atom) | 3.900 |
| C-H | [CH2]N(C)CCC(C=O)CC(C)(C)C + [H] (hydrogen atom) | 4.005 |
| C-H | CN(C)[CH]CC(C=O)CC(C)(C)C + [H] (hydrogen atom) | 4.045 |
| C-H | CN(C)CCC([CH]C(C)(C)C)C=O + [H] (hydrogen atom) | 4.278 |
| C-H | CN(C)C[CH]C(C=O)CC(C)(C)C + [H] (hydrogen atom) | 4.312 |
| C-H | [CH2]C(C)(C)CC(C=O)CCN(C)C + [H] (hydrogen atom) | 4.417 |

C=Cc1coc(S)n1

| bond | radicals formed | bond dissociation enthalpy (eV) |
| --- | --- | --- |
| S-H | C=Cc1coc([S])n1 + [H] (hydrogen atom) | 3.466 |
| C-S | C=Cc1co[c]n1 + [SH] (sulfanyl radical) | 4.065 |
| C-H | C=[C]c1coc(S)n1 + [H] (hydrogen atom) | 4.786 |
| C-H | [CH]=Cc1coc(S)n1 + [H] (hydrogen atom) | 4.895 |
| C-H | C=Cc1[c]oc(S)n1 + [H] (hydrogen atom) | 5.282 |
| C-C | [CH]=C (vinyl radical) + Sc1n[c]co1 | 5.407 |

CP(C)C1CCCCS1

| bond | radicals formed | bond dissociation enthalpy (eV) |
| --- | --- | --- |
| C-P | C[P]C + [CH]1CCCCS1 | 2.862 |
| C-P | [CH3] (methyl radical) + C[P]C1CCCCS1 | 3.205 |
| C-H | CP(C)[C]1CCCCS1 + [H] (hydrogen atom) | 3.858 |
| C-H | CP(C)C1CCC[CH]S1 + [H] (hydrogen atom) | 4.049 |
| C-H | CP(C)C1[CH]CCCS1 + [H] (hydrogen atom) | 4.211 |
| C-H | [CH2]P(C)C1CCCCS1 + [H] (hydrogen atom) | 4.217 |
| C-H | CP(C)C1CC[CH]CS1 + [H] (hydrogen atom) | 4.278 |
| C-H | CP(C)C1C[CH]CCS1 + [H] (hydrogen atom) | 4.290 |

CCCOC(=O)C=CC#N

| bond | radicals formed | bond dissociation enthalpy (eV) |
| --- | --- | --- |
| C-C | [CH2]C (ethyl radical) + [CH2]OC(=O)C=CC#N | 3.881 |
| C-C | [CH3] (methyl radical) + [CH2]COC(=O)C=CC#N | 3.944 |
| C-O | [CH2]CC + N#CC=CC([O])=O | 4.023 |
| C-H | CC[CH]OC(=O)C=CC#N + [H] (hydrogen atom) | 4.251 |
| C-H | C[CH]COC(=O)C=CC#N + [H] (hydrogen atom) | 4.313 |
| C-O | CCC[O] + N#CC=C[C]=O | 4.406 |
| C-H | [CH2]CCOC(=O)C=CC#N + [H] (hydrogen atom) | 4.421 |
| C-C | CCCO[C]=O + [CH]=CC#N | 4.604 |
| C-H | CCCOC(=O)C=[C]C#N + [H] (hydrogen atom) | 4.659 |
| C-H | CCCOC(=O)[C]=CC#N + [H] (hydrogen atom) | 4.961 |
| C-C | [CH]=CC(=O)OCCC + [C]#N | 5.712 |

CC(C)CC(N)=O

| bond | radicals formed | bond dissociation enthalpy (eV) |
| --- | --- | --- |
| C-C | C[CH]C (isopropyl radical) + [CH2]C(N)=O | 3.685 |
| C-C | [CH2]C(C)C + N[C]=O | 3.802 |
| C-C | [CH3] (methyl radical) + C[CH]CC(N)=O | 3.839 |
| C-H | CC(C)[CH]C(N)=O + [H] (hydrogen atom) | 4.109 |
| C-H | C[C](C)CC(N)=O + [H] (hydrogen atom) | 4.213 |
| C-N | CC(C)C[C]=O + [NH2] (amino radical) | 4.267 |
| C-H | [CH2]C(C)CC(N)=O + [H] (hydrogen atom) | 4.420 |
| N-H | CC(C)CC([NH])=O + [H] (hydrogen atom) | 4.857 |

CC(=O)NCC=NCN(C)C

| bond | radicals formed | bond dissociation enthalpy (eV) |
| --- | --- | --- |
| C-N | [CH2]N=CCNC(C)=O + C[N]C | 3.060 |
| C-N | CC(=O)NCC=[N] + [CH2]N(C)C | 3.106 |
| C-H | CC(=O)NCC=N[CH]N(C)C + [H] (hydrogen atom) | 3.413 |
| C-H | CC(=O)N[CH]C=NCN(C)C + [H] (hydrogen atom) | 3.449 |
| C-N | C[N]CN=CCNC(C)=O + [CH3] (methyl radical) | 3.524 |
| C-C | [CH2]NC(C)=O + [CH]=NCN(C)C | 3.694 |
| C-N | CC([NH])=O + [CH2]C=NCN(C)C | 3.750 |
| C-C | [CH3] (methyl radical) + CN(C)CN=CCN[C]=O | 3.850 |
| C-H | [CH2]N(C)CN=CCNC(C)=O + [H] (hydrogen atom) | 4.086 |
| C-N | C[C]=O (acetyl radical) + CN(C)CN=CC[NH] | 4.246 |
| C-H | CC(=O)NC[C]=NCN(C)C + [H] (hydrogen atom) | 4.267 |
| C-H | [CH2]C(=O)NCC=NCN(C)C + [H] (hydrogen atom) | 4.268 |
| N-H | CC(=O)[N]CC=NCN(C)C + [H] (hydrogen atom) | 4.792 |